Calculated enthalpies of isomers (isolated molecules, 298.15 K)

C6H10O2S (±0.8 kJ/mol)

| isomer | ΔH relative to the lowest isomer listed (kJ/mol) |
| --- | --- |
| C/C(=C\[C@@H]1CO1)[S@](C)=O | 0 |
| C/C(=C\[C@@H]1CO1)[S@@](C)=O | 2 |
| C/C(=C/[C@@H]1CO1)[S@](C)=O | 5 |
| C/C(=C/[C@@H]1CO1)[S@@](C)=O | 7 |

C15H23OP (±1.1 kJ/mol)

| isomer | ΔH relative to the lowest isomer listed (kJ/mol) |
| --- | --- |
| C=C[C@@H]1CCO[C@H]1C#CC[P@@](C)C1CCCC1 | 2 |
| C=C[C@@H]1CCO[C@H]1C#CC[P@](C)C1CCCC1 | 3 |
| C=C[C@@H]1CCO[C@@H]1C#CC[P@@](C)C1CCCC1 | 1 |
| C=C[C@@H]1CCO[C@@H]1C#CC[P@](C)C1CCCC1 | 0 |

C3H5NO4S (±0.8 kJ/mol)

| isomer | ΔH relative to the lowest isomer listed (kJ/mol) |
| --- | --- |
| C[S@@](=O)[C@@H]1O[C@H]1[N+](=O)[O-] | 0 |
| C[S@@](=O)[C@H]1O[C@@H]1[N+](=O)[O-] | 3 |
| C[S@@](=O)[C@@H]1O[C@@H]1[N+](=O)[O-] | 16 |
| C[S@@](=O)[C@H]1O[C@H]1[N+](=O)[O-] | 11 |

C8H12O2 (±0.8 kJ/mol)

| isomer | ΔH relative to the lowest isomer listed (kJ/mol) |
| --- | --- |
| C(=C\[C@@H]1CO1)/OCC1CC1 | 0 |
| C(=C/[C@@H]1CO1)/OCC1CC1 | 2 |

C10H10O2 (±2 kJ/mol)

| isomer | ΔH relative to the lowest isomer listed (kJ/mol) |
| --- | --- |
| O=Cc1cccc(C[C@@H]2CO2)c1 | 122 |
| O=C(O)c1cccc(C2CC2)c1 | 0 |
| C=CC(=O)OCc1ccccc1 | 28 |
| C=CCOC(=O)c1ccccc1 | 26 |

C4H6F4O2 (±1.9 kJ/mol)

| isomer | ΔH relative to the lowest isomer listed (kJ/mol) |
| --- | --- |
| OCC[C@@H](F)OC(F)(F)F | 0 |
| OC[C@@H](F)COC(F)(F)F | 25 |
| CO[C@@](O)(CF)C(F)(F)F | 54 |

C6H11NO4 (±0.9 kJ/mol)

| isomer | ΔH relative to the lowest isomer listed (kJ/mol) |
| --- | --- |
| CO/C(CO)=N/CCC(=O)O | 0 |
| CO/C(CO)=N\CCC(=O)O | 12 |

C5H7N3O2 (±1.9 kJ/mol)

| isomer | ΔH relative to the lowest isomer listed (kJ/mol) |
| --- | --- |
| N#CCC(=O)O/N=C/CN | 284 |
| C/N=C(\CC#N)C[N+](=O)[O-] | 439 |
| N#CCNC(=O)NCC=O | 103 |
| N#CCNC(=O)[C@@H](N)C=O | 118 |
| N#C/C=N\OC(=O)CCN | 294 |
| N#CN1CC[C@@H]([N+](=O)[O-])C1 | 421 |
| N#CCC(=N)OCC(N)=O | 104 |
| N#CC/C=N\OC(=O)CN | 279 |
| N#C[C@@H](N)C(=O)NCC=O | 129 |
| N#C[C@@H]1CCN([N+](=O)[O-])C1 | 435 |
| C/N=C(/CCC#N)[N+](=O)[O-] | 435 |
| N#C[C@@H](CC(N)=O)C(N)=O | 0 |